Calculated tautomeric equilibria (gas phase, 298.15 K, ±0.3 to 0.7 kcal/mol):

tautomer A: tautomer B; ΔH (A to B) (kcal/mol); ΔG (A to B) (kcal/mol); B at equilibrium (%)
C=C(O)ON1CCC(CN)C=C1O: CC(=O)ON1CCC(CN)CC1=O; -42.4; -43.6; >99
CC(=O)ON1CCC(CN)C=C1O: CC(=O)ON1CCC(CN)CC1=O; -16.2; -17.0; >99
C=C(O)ON1CCC(CN)CC1=O: CC(=O)ON1CCC(CN)CC1=O; -21.9; -23.2; >99
CS(=O)(=O)c1cccc(C(O)=NCN)c1: CS(=O)(=O)c1cccc(C(=O)NCN)c1; -10.4; -11.1; >99
C=C(O)c1cccc(NCC#N)c1: CC(=O)c1cccc(NCC#N)c1; -12.4; -12.8; >99
C=CC(CC(C)=O)OC(O)=C[SiH3]: C=CC(CC(C)=O)OC(=O)C[SiH3]; -21.0; -20.9; >99
C=CC(C=C(C)O)OC(O)=C[SiH3]: C=CC(CC(C)=O)OC(=O)C[SiH3]; -32.4; -33.4; >99
C=CC(C=C(C)O)OC(=O)C[SiH3]: C=CC(CC(C)=O)OC(=O)C[SiH3]; -5.7; -6.4; >99
C=CC(CC(=C)O)OC(=O)C[SiH3]: C=CC(CC(C)=O)OC(=O)C[SiH3]; -12.0; -12.0; >99
C=C(O)OCS(=O)(=O)NCc1ccccc1: CC(=O)OCS(=O)(=O)NCc1ccccc1; -25.9; -26.7; >99
C#CC1=CC(Br)C(=O)C=C1: C#Cc1ccc(O)c(Br)c1; -21.9; -21.2; >99
CC(O)=C1SC1(N)F: CC(=O)C1SC1(N)F; -17.6; -17.0; >99
C=C(O)C1SC1(N)F: CC(=O)C1SC1(N)F; -8.8; -9.7; >99
OC(F)=CCCl: O=C(F)CCCl; -22.9; -22.4; >99